Conformers, computed (isolated molecules, atoms numbered as in the SMILES, hydrogens last, machine-learned potential, ±0.1 kcal/mol):

NCOC(=O)CS:

conformer: shape | relative energy (kcal/mol)
- 1: H8-N1-C2-O3 61°; N1-C2-O3-C4 -178°; C2-O3-C4-O5 -3°; O3-C4-C6-S7 -98°; C4-C6-S7-H14 -59° | 0.00
- 2: H8-N1-C2-O3 -61°; N1-C2-O3-C4 177°; C2-O3-C4-O5 1°; O3-C4-C6-S7 -154°; C4-C6-S7-H14 -37° | 0.24
- 3: H8-N1-C2-O3 -62°; N1-C2-O3-C4 175°; C2-O3-C4-O5 3°; O3-C4-C6-S7 69°; C4-C6-S7-H14 -65° | 0.36
- 4: H8-N1-C2-O3 61°; N1-C2-O3-C4 -179°; C2-O3-C4-O5 0°; O3-C4-C6-S7 -180°; C4-C6-S7-H14 -179° | 1.47
- 5: H8-N1-C2-O3 -61°; N1-C2-O3-C4 176°; C2-O3-C4-O5 2°; O3-C4-C6-S7 39°; C4-C6-S7-H14 164° | 1.88

Nc1ccc(CC(=O)OCB(O)O)cc1:

- 1: H16-N1-C2-C3 -27°; C4-C5-C6-C7 80°; C5-C6-C7-O8 -96°; C6-C7-O9-C10 -167°; C7-O9-C10-B11 80° | 0.00
- 2: H16-N1-C2-C3 -157°; C4-C5-C6-C7 -89°; C5-C6-C7-O8 -99°; C6-C7-O9-C10 -169°; C7-O9-C10-B11 79° | 2.82
- 3: H16-N1-C2-C3 -26°; C4-C5-C6-C7 -89°; C5-C6-C7-O8 91°; C6-C7-O9-C10 171°; C7-O9-C10-B11 76°; hydrogen bond O13-H···O8 1.90 Å | 3.74
- 4: H16-N1-C2-C3 -27°; C4-C5-C6-C7 97°; C5-C6-C7-O8 92°; C6-C7-O9-C10 176°; C7-O9-C10-B11 48° | 5.03
- 5: H16-N1-C2-C3 156°; C4-C5-C6-C7 -90°; C5-C6-C7-O8 94°; C6-C7-O9-C10 176°; C7-O9-C10-B11 50° | 5.05

Nc1ccc(CC(=O)OCC(F)(F)F)cc1:

- 1: H17-N1-C2-C3 -157°; C4-C5-C6-C7 89°; C5-C6-C7-O8 99°; C6-C7-O9-C10 175°; C7-O9-C10-C11 -179° | 0.00
- 2: H17-N1-C2-C3 -156°; C4-C5-C6-C7 97°; C5-C6-C7-O8 96°; C6-C7-O9-C10 175°; C7-O9-C10-C11 -177° | 0.02
- 3: H17-N1-C2-C3 157°; C4-C5-C6-C7 94°; C5-C6-C7-O8 97°; C6-C7-O9-C10 175°; C7-O9-C10-C11 -179° | 0.07
- 4: H17-N1-C2-C3 27°; C4-C5-C6-C7 97°; C5-C6-C7-O8 99°; C6-C7-O9-C10 179°; C7-O9-C10-C11 109° | 0.32
- 5: H17-N1-C2-C3 157°; C4-C5-C6-C7 102°; C5-C6-C7-O8 89°; C6-C7-O9-C10 177°; C7-O9-C10-C11 104° | 0.34

Nc1ccc(CC(=O)OCCCO)cc1:

- 1: H16-N1-C2-C3 -27°; C4-C5-C6-C7 99°; C5-C6-C7-O8 90°; C6-C7-O9-C10 172°; C7-O9-C10-C11 -94°; hydrogen bond O13-H···O8 1.99 Å | 0.00
- 2: H16-N1-C2-C3 27°; C4-C5-C6-C7 108°; C5-C6-C7-O8 41°; C6-C7-O9-C10 -179°; C7-O9-C10-C11 95°; hydrogen bond O13-H···O8 1.98 Å | 1.68
- 3: H16-N1-C2-C3 -157°; C4-C5-C6-C7 103°; C5-C6-C7-O8 106°; C6-C7-O9-C10 163°; C7-O9-C10-C11 -159° | 2.70
- 4: H16-N1-C2-C3 -26°; C4-C5-C6-C7 103°; C5-C6-C7-O8 104°; C6-C7-O9-C10 170°; C7-O9-C10-C11 -75° | 2.87
- 5: H16-N1-C2-C3 -156°; C4-C5-C6-C7 -75°; C5-C6-C7-O8 93°; C6-C7-O9-C10 173°; C7-O9-C10-C11 -80° | 4.13

Nc1ccc(COC(=O)CBr)cc1:

- 1: H14-N1-C2-C3 26°; C4-C5-C6-O7 -96°; C5-C6-O7-C8 82°; C6-O7-C8-O9 8°; O7-C8-C10-Br11 80° | 0.00
- 2: H14-N1-C2-C3 -157°; C4-C5-C6-O7 85°; C5-C6-O7-C8 83°; C6-O7-C8-O9 7°; O7-C8-C10-Br11 83° | 0.00
- 3: H14-N1-C2-C3 157°; C4-C5-C6-O7 83°; C5-C6-O7-C8 86°; C6-O7-C8-O9 1°; O7-C8-C10-Br11 -75° | 0.18
- 4: H14-N1-C2-C3 -157°; C4-C5-C6-O7 -93°; C5-C6-O7-C8 85°; C6-O7-C8-O9 5°; O7-C8-C10-Br11 -164° | 0.63
- 5: H14-N1-C2-C3 -27°; C4-C5-C6-O7 92°; C5-C6-O7-C8 -177°; C6-O7-C8-O9 3°; O7-C8-C10-Br11 84° | 0.80

Nc1ccc(COC(=O)CCCl)cc1:

- 1: H15-N1-C2-C3 -156°; C4-C5-C6-O7 98°; C5-C6-O7-C8 -84°; C6-O7-C8-O9 -4°; O7-C8-C10-C11 177° | 0.00
- 2: H15-N1-C2-C3 -26°; C4-C5-C6-O7 -97°; C5-C6-O7-C8 84°; C6-O7-C8-O9 4°; O7-C8-C10-C11 -174° | 0.03
- 3: H15-N1-C2-C3 157°; C4-C5-C6-O7 -94°; C5-C6-O7-C8 86°; C6-O7-C8-O9 2°; O7-C8-C10-C11 -145° | 0.21
- 4: H15-N1-C2-C3 -157°; C4-C5-C6-O7 87°; C5-C6-O7-C8 87°; C6-O7-C8-O9 2°; O7-C8-C10-C11 149° | 0.24